# Calculated reaction enthalpies from bond strengths (gas phase, 298.15 K, bond dissociation enthalpies in kJ/mol, ±3 kJ/mol)

N#CCCC(CBr)Cc1ccccc1 + C -> CC#N + CCC(CBr)Cc1ccccc1; broken C-C in N#CCCC(CBr)Cc1ccccc1 508.5, C-H in C 438.0; formed C-C in CC#N 511.7, C-H in CCC(CBr)Cc1ccccc1 421.1; ΔH 946.5 - 932.8 = 13.7 kJ/mol

NC(=O)C(CCCl)CC1CC1 + C -> CC(CC1CC1)C(N)=O + CCCl; broken C-C in NC(=O)C(CCCl)CC1CC1 355.3, C-H in C 438.0; formed C-C in CC(CC1CC1)C(N)=O 350.4, C-H in CCCl 424.7; ΔH 793.3 - 775.1 = 18.2 kJ/mol

NC(=O)C(CCCl)Cc1ccccc1 + ClCl -> ClCCC(Cl)Cc1ccccc1 + NC(=O)Cl; broken C-C in NC(=O)C(CCCl)Cc1ccccc1 371.3, Cl-Cl in ClCl 242.0; formed C-Cl in ClCCC(Cl)Cc1ccccc1 360.1, C-Cl in NC(=O)Cl 353.2; ΔH 613.3 - 713.3 = -100.0 kJ/mol